**Calculated electron affinities of radicals (isolated molecules, 298.15 K, ±0.4 kcal/mol)**

radical	anion	electron affinity (kcal/mol)
NC(=O)[CH]OCBr	NC(=O)[CH-]OCBr	39.9
C#CCOC(=O)[CH]SC	C#CCOC(=O)[CH-]SC	44.3
[O]c1cccc(F)n1	[O-]c1cccc(F)n1	68.4
[C]#CC=CC#CC	[C-]#CC=CC#CC	72.7
[C]#CCOC(=O)CSC	[C-]#CCOC(=O)CSC	77.7
[NH]C(=O)COCBr	[NH-]C(=O)COCBr	78.9